Conformers, computed (isolated molecules, atoms numbered as in the SMILES, hydrogens last, ±0.4 kJ/mol)

C=CCCc1cccc(C2CCC2)c1

conformer: shape, energy above the lowest (kJ/mol)
- 1: C1-C2-C3-C4 117°; C2-C3-C4-C5 179°; C3-C4-C5-C6 90°; C8-C9-C10-C11 54°, 0.00
- 2: C1-C2-C3-C4 120°; C2-C3-C4-C5 62°; C3-C4-C5-C6 75°; C8-C9-C10-C11 -54°, 0.02
- 3: C1-C2-C3-C4 119°; C2-C3-C4-C5 63°; C3-C4-C5-C6 77°; C8-C9-C10-C11 -141°, 0.23
- 4: C1-C2-C3-C4 118°; C2-C3-C4-C5 179°; C3-C4-C5-C6 90°; C8-C9-C10-C11 -143°, 0.47
- 5: C1-C2-C3-C4 1°; C2-C3-C4-C5 180°; C3-C4-C5-C6 89°; C8-C9-C10-C11 54°, 0.73

COC(=O)N(O)CC1(C(=O)OC)CC1

- 1: C1-O2-C3-O4 3°; O2-C3-N5-O6 -170°; C3-N5-O6-H18 -10°; C3-N5-C7-C8 147°; N5-C7-C8-C9 -70°; hydrogen bond O6-H···O4 1.93 Å, 0.00
- 2: C1-O2-C3-O4 1°; O2-C3-N5-O6 -171°; C3-N5-O6-H18 -7°; C3-N5-C7-C8 -80°; N5-C7-C8-C9 -80°; hydrogen bond O6-H···O4 1.94 Å, 0.92
- 3: C1-O2-C3-O4 2°; O2-C3-N5-O6 -170°; C3-N5-O6-H18 -7°; C3-N5-C7-C8 108°; N5-C7-C8-C9 68°; hydrogen bond O6-H···O4 1.94 Å, 7.17
- 4: C1-O2-C3-O4 -1°; O2-C3-N5-O6 23°; C3-N5-O6-H18 -127°; C3-N5-C7-C8 162°; N5-C7-C8-C9 -44°; hydrogen bond O6-H···O10 2.11 Å, 12.92

CC(=O)c1ncccc1Oc1cn[nH]c1O[C@@H](C)NO

- 1: C1-C2-C4-N5 -39°; C8-C9-O10-C11 138°; C9-O10-C11-C12 -37°; N14-C15-O16-C17 96°; C15-O16-C17-C18 -173°; hydrogen bond N19-H···O3 2.21 Å, 0.00
- 2: C1-C2-C4-N5 -38°; C8-C9-O10-C11 -23°; C9-O10-C11-C12 108°; N14-C15-O16-C17 128°; C15-O16-C17-C18 142°, 3.86
- 3: C1-C2-C4-N5 -46°; C8-C9-O10-C11 140°; C9-O10-C11-C12 -47°; N14-C15-O16-C17 59°; C15-O16-C17-C18 130°; hydrogen bond N14-H···O20 2.17 Å, 13.46
- 4: C1-C2-C4-N5 -36°; C8-C9-O10-C11 -25°; C9-O10-C11-C12 121°; N14-C15-O16-C17 127°; C15-O16-C17-C18 160°, 18.11
- 5: C1-C2-C4-N5 -41°; C8-C9-O10-C11 -60°; C9-O10-C11-C12 142°; N14-C15-O16-C17 73°; C15-O16-C17-C18 161°, 18.32